**Electron affinities of radicals, calculated (gas phase, 298.15 K, ±0.03 eV)**

radical	anion	electron affinity (eV)
[CH2]C(=O)OCNC(=O)c1cccc(Br)c1	[CH2-]C(=O)OCNC(=O)c1cccc(Br)c1	2.397
CC(=O)OC[N]C(=O)c1cccc(Br)c1	CC(=O)OC[N-]C(=O)c1cccc(Br)c1	3.455